# Calculated tautomers (isolated molecules, 298.15 K, ±0.014 to 0.03 eV)

| tautomer A | tautomer B | ΔH (A to B) (eV) | ΔG (A to B) (eV) |
| --- | --- | --- | --- |
| Cc1cc(O)n[nH]1 | CC1=NNC(=O)C1 | -0.017 | -0.011 |
| Cc1cc(O)n[nH]1 | Cc1cc(O)[nH]n1 | 0.151 | 0.154 |
| Cc1cc(O)n[nH]1 | CC1=NN=C(O)C1 | 0.593 | 0.617 |
| Cc1cc(O)n[nH]1 | Cc1cc(=O)[nH][nH]1 | 0.243 | 0.267 |
| Cc1cc(S)n[nH]1 | CC1=NNC(=S)C1 | 0.259 | 0.302 |
| Cc1cc(S)n[nH]1 | Cc1cc(=S)[nH][nH]1 | 0.465 | 0.511 |
| Cc1cc(S)n[nH]1 | CC1=NN=C(S)C1 | 0.679 | 0.710 |
| Cc1cc(S)n[nH]1 | Cc1cc(S)[nH]n1 | -0.012 | 0.003 |
| Clc1cc(Br)[nH]n1 | Clc1cc(Br)n[nH]1 | 0.016 | 0.016 |
| Clc1cc(Br)n[nH]1 | Clc1cc(Br)[nH]n1 | -0.016 | -0.016 |
| Clc1cc(C2CC2)n[nH]1 | Clc1cc(C2CC2)[nH]n1 | -0.029 | -0.034 |
| FC(F)(F)c1cc(-c2ccccc2)n[nH]1 | FC(F)(F)c1cc(-c2ccccc2)[nH]n1 | -0.039 | -0.039 |
| FC(F)(F)c1cc(Br)n[nH]1 | FC(F)(F)c1cc(Br)[nH]n1 | -0.020 | -0.019 |
| FC(F)(F)c1cc(C2CC2)[nH]n1 | FC(F)(F)c1cc(C2CC2)n[nH]1 | 0.022 | 0.022 |
| FC(F)(F)c1cc(Cc2ccccc2)n[nH]1 | FC(F)(F)c1cc(Cc2ccccc2)[nH]n1 | -0.067 | -0.065 |
| FC(F)(F)c1cc(Cl)n[nH]1 | FC(F)(F)c1cc(Cl)[nH]n1 | -0.003 | -0.002 |